Bonds broken and formed, computed (gas phase, 298.15 K, bond dissociation enthalpies in kJ/mol, ±2 kJ/mol):

COC(CC=O)CCO + ammonia (N) → COC(CN)CCO + formaldehyde (C=O): ΔH 61.4 kJ/mol
  broken: C-C in COC(CC=O)CCO 342.4, N-H in ammonia (N) 448.6
  formed: C-N in COC(CN)CCO 361.1, C-H in formaldehyde (C=O) 368.5

COCC(C)CC=O + water (O) → COCC(C)O + acetaldehyde (CC=O): ΔH 34.7 kJ/mol
  broken: C-C in COCC(C)CC=O 346.8, O-H in water (O) 496.4
  formed: C-O in COCC(C)O 409.9, C-H in acetaldehyde (CC=O) 398.6